# Geometry, calculated (isolated molecules, Å, at the energy minimum)

33
C13H17NO2
C 1.42 1.46 0.84
C 1.99 -1.26 1.60
H -1.62 -3.01 1.00
H 2.01 -2.23 2.09
H -1.98 0.85 -3.41
C -0.43 -1.53 1.99
H 0.09 3.12 0.80
C 1.20 3.21 -0.98
C -0.79 -2.36 0.75
H 2.44 1.11 0.67
C 1.11 2.88 0.50
H 0.66 1.43 -1.29
H 0.06 -3.01 0.50
C -0.55 -0.52 -2.58
H -3.04 -0.90 0.35
C -1.75 0.19 -2.59
C -2.64 0.05 -1.53
N 0.70 -0.65 1.82
H 2.77 -0.63 2.03
H 0.69 -1.91 -1.50
C -1.13 -1.50 -0.44
H 2.21 -1.39 0.53
H -1.29 -0.92 2.27
H -0.23 -2.21 2.82
O 1.51 4.29 -1.41
O 0.86 2.21 -1.82
H 0.15 -0.41 -3.39
C -2.34 -0.80 -0.47
H -0.51 0.99 1.52
C -0.25 -1.36 -1.51
H 1.76 3.59 1.01
C 0.50 0.63 1.37
H -3.58 0.59 -1.54

Structure: CN(/C=C/CC(=O)O)CCc1ccccc1

26
C10H13NO2
O 2.48 1.31 -0.58
H -2.01 0.36 3.23
C -2.18 -0.32 0.64
H -1.40 -2.77 1.72
H -0.52 -0.02 -1.30
H 1.27 0.29 -3.44
C -1.11 -2.68 0.68
H 4.38 2.01 -0.98
C 1.47 0.76 -1.32
H 3.81 1.31 -3.56
C -1.98 -1.68 -0.03
H -0.43 1.13 3.12
C 0.07 0.53 0.67
C 3.19 1.21 -2.69
H -1.18 -3.64 0.18
C -1.35 0.92 2.57
N -1.03 0.12 1.40
C 1.86 0.68 -2.63
H 0.86 0.96 1.27
C 3.51 1.57 -1.43
H -3.02 -0.45 1.33
H -2.48 0.39 -0.14
H -1.83 1.87 2.32
H -0.08 -2.32 0.67
O -2.56 -1.93 -1.06
C 0.25 0.39 -0.66

Structure: CC(=O)CN(C)/C=C/c1ccco1

26
C10H13NO2
H 2.16 1.86 0.26
H 1.66 3.43 -0.40
H 3.32 -1.25 -1.55
C 0.55 -1.92 0.08
O 1.44 -2.80 0.62
H 3.44 -3.23 0.33
H -2.65 1.83 -0.84
H 0.12 0.37 1.08
C 1.18 -1.16 -0.87
H -1.04 1.65 1.37
N -1.63 0.21 -0.04
O -0.22 2.11 -1.51
C 1.36 2.60 0.22
C 2.63 -2.60 0.01
C -1.78 -1.09 0.42
C 0.14 1.93 -0.36
H -1.09 -2.97 0.99
H -3.55 0.32 -0.85
H -2.80 -1.37 0.68
C -0.61 1.01 0.59
H 0.71 -0.41 -1.48
C -0.81 -2.02 0.54
C 2.53 -1.61 -0.91
H -3.36 1.22 0.67
H 1.17 2.94 1.24
C -2.87 0.93 -0.27

Structure: CC(=O)CN(C)/C=C\c1ccco1

24
C9H11NO3
C 0.39 -1.89 0.19
C -1.73 2.56 1.29
H -1.70 -0.46 -0.26
H -0.18 3.29 2.59
H 1.20 1.25 2.40
H -0.65 -2.19 0.26
H 2.24 -1.37 -2.54
C 0.27 1.33 1.86
C 2.02 -1.13 -1.50
C -2.14 1.49 0.50
H -3.07 1.55 -0.04
H 0.12 -1.35 -3.13
C -0.27 -1.64 -2.15
H 1.03 -2.69 0.55
O -1.43 -1.95 -1.97
H 2.72 -1.67 -0.86
C -0.16 0.27 1.07
O 2.17 0.26 -1.38
C -0.52 2.47 1.97
H -2.34 3.44 1.37
H 2.01 0.49 -0.46
O 0.70 -0.80 1.04
N 0.69 -1.61 -1.19
C -1.36 0.34 0.38

Structure: O=CN(CO)COc1ccccc1

39
C13H22N4
C -0.77 3.45 -0.55
C 1.69 -0.17 1.48
H -2.74 -0.59 -0.83
C -1.16 -1.40 0.43
C 0.40 1.74 0.40
H 2.26 0.44 -1.13
H 2.41 1.79 0.95
H 2.89 -2.37 -1.60
H -0.30 -3.36 0.00
C -2.35 -1.56 -0.52
H -1.56 5.12 -1.36
H -0.49 5.39 -0.05
N 2.45 -0.50 -0.81
N -1.36 2.69 -1.47
H 1.59 -1.97 0.32
H -2.06 0.34 1.39
H 0.05 -2.77 1.63
N 0.13 3.05 0.35
C -0.24 0.83 -0.44
H 2.71 -0.38 1.80
C 1.50 1.34 1.34
H 1.64 -1.52 -2.52
N -1.12 4.77 -0.53
C -1.67 -0.64 1.66
H -1.56 -3.36 1.24
H -0.90 -0.50 2.42
C 1.43 -0.90 0.17
C -0.01 -0.66 -0.34
H 3.33 -1.01 -2.63
H -1.54 0.76 -2.15
H 1.02 -0.57 2.24
H 1.32 1.81 2.31
C -1.08 1.39 -1.40
H -3.15 -2.10 -0.03
H -0.05 -1.07 -1.35
C 2.56 -1.39 -1.95
H -2.06 -2.11 -1.42
H -2.48 -1.21 2.12
C -0.71 -2.80 0.85

Structure: CN[C@H]1CCc2nc(N)ncc2[C@@H]1C(C)(C)C

18
C5H11NO
H 2.01 -1.50 -0.56
C -1.56 -2.05 -0.73
O -1.10 -0.73 -0.48
C 0.21 -0.57 -0.88
H -0.44 2.81 1.72
H 1.85 0.83 -0.63
H -0.96 2.13 0.18
H -1.52 -2.28 -1.80
H -2.59 -2.09 -0.39
H -0.11 0.32 1.67
C 0.58 0.98 1.16
C -0.10 2.30 0.82
H -0.95 -2.77 -0.18
H 0.36 -0.64 -1.95
N 1.22 -1.18 -0.01
C 1.09 0.30 -0.08
H 0.59 2.98 0.30
H 1.42 1.15 1.84

Structure: CC[C@H]1N[C@H]1OC